# Conformers, calculated (isolated molecules, atoms numbered as in the SMILES, hydrogens last, machine-learned potential, ±0.004 eV)

## C#CC/C=C\C(=O)CBr

conformer: shape | energy above the lowest (eV)
- 1: C2-C3-C4-C5 178°; C4-C5-C6-O7 1°; C5-C6-C8-Br9 -64° | 0.000
- 2: C2-C3-C4-C5 171°; C4-C5-C6-O7 7°; C5-C6-C8-Br9 63° | 0.001
- 3: C2-C3-C4-C5 159°; C4-C5-C6-O7 11°; C5-C6-C8-Br9 61° | 0.004
- 4: C2-C3-C4-C5 -82°; C4-C5-C6-O7 172°; C5-C6-C8-Br9 -79° | 0.111

## C#CC/C=C/C(=O)CC#N

- 1: C2-C3-C4-C5 1°; C4-C5-C6-O7 0°; C5-C6-C8-C9 41° | 0.000
- 2: C2-C3-C4-C5 -1°; C4-C5-C6-O7 -177°; C5-C6-C8-C9 61° | 0.008
- 3: C2-C3-C4-C5 -123°; C4-C5-C6-O7 -176°; C5-C6-C8-C9 62° | 0.037
- 4: C2-C3-C4-C5 125°; C4-C5-C6-O7 -1°; C5-C6-C8-C9 41° | 0.048
- 5: C2-C3-C4-C5 0°; C4-C5-C6-O7 -179°; C5-C6-C8-C9 180° | 0.058

## C#CC/C=C\C(=O)CC#N

- 1: C2-C3-C4-C5 -178°; C4-C5-C6-O7 -1°; C5-C6-C8-C9 38° | 0.000
- 2: C2-C3-C4-C5 170°; C4-C5-C6-O7 7°; C5-C6-C8-C9 -32° | 0.002

## C#CC/C=C/C(=O)CC(C)(C)C

- 1: C2-C3-C4-C5 0°; C4-C5-C6-O7 0°; C5-C6-C8-C9 -180°; C6-C8-C9-C10 180° | 0.000
- 2: C2-C3-C4-C5 -2°; C4-C5-C6-O7 -2°; C5-C6-C8-C9 92°; C6-C8-C9-C10 62° | 0.002
- 3: C2-C3-C4-C5 1°; C4-C5-C6-O7 0°; C5-C6-C8-C9 94°; C6-C8-C9-C10 -176° | 0.003
- 4: C2-C3-C4-C5 -2°; C4-C5-C6-O7 180°; C5-C6-C8-C9 101°; C6-C8-C9-C10 -60° | 0.030
- 5: C2-C3-C4-C5 123°; C4-C5-C6-O7 -176°; C5-C6-C8-C9 99°; C6-C8-C9-C10 63° | 0.041